Computed conformers (isolated molecules, atoms numbered as in the SMILES, hydrogens last, ±0.4 kJ/mol):

C=C(NC(=O)N(C(=O)OC)C1CC1)c1cccnc1

conformer: shape | ΔE (kJ/mol)
- 1: C1-C2-N3-C4 3°; C2-N3-C4-O5 3°; N3-C4-N6-C7 18°; C4-N6-C7-O8 -19°; N6-C7-O9-C10 178°; hydrogen bond N3-H···O8 1.79 Å | 0.0
- 2: C1-C2-N3-C4 4°; C2-N3-C4-O5 3°; N3-C4-N6-C7 18°; C4-N6-C7-O8 -18°; N6-C7-O9-C10 178°; hydrogen bond N3-H···O8 1.79 Å | 0.7
- 3: C1-C2-N3-C4 -134°; C2-N3-C4-O5 -5°; N3-C4-N6-C7 -24°; C4-N6-C7-O8 17°; N6-C7-O9-C10 -179°; hydrogen bond N3-H···O8 1.82 Å | 5.4
- 4: C1-C2-N3-C4 -138°; C2-N3-C4-O5 -1°; N3-C4-N6-C7 13°; C4-N6-C7-O8 -19°; N6-C7-O9-C10 178°; hydrogen bond N3-H···O8 1.83 Å | 7.3
- 5: C1-C2-N3-C4 -138°; C2-N3-C4-O5 0°; N3-C4-N6-C7 13°; C4-N6-C7-O8 -19°; N6-C7-O9-C10 178°; hydrogen bond N3-H···O8 1.83 Å | 7.5

COC(=O)N(OC(N)=O)c1c(F)cc(NC(C)=O)cc1C(F)(F)F

- 1: C1-O2-C3-O4 0°; O2-C3-N5-O6 167°; C3-N5-O6-C7 85°; N5-O6-C7-N8 -179°; O6-C7-N8-H28 20° | 0.0
- 2: C1-O2-C3-O4 0°; O2-C3-N5-O6 -25°; C3-N5-O6-C7 97°; N5-O6-C7-N8 -2°; O6-C7-N8-H28 19° | 4.0
- 3: C1-O2-C3-O4 -6°; O2-C3-N5-O6 174°; C3-N5-O6-C7 84°; N5-O6-C7-N8 -175°; O6-C7-N8-H28 169° | 4.3
- 4: C1-O2-C3-O4 6°; O2-C3-N5-O6 -174°; C3-N5-O6-C7 -84°; N5-O6-C7-N8 175°; O6-C7-N8-H28 -19° | 4.4
- 5: C1-O2-C3-O4 0°; O2-C3-N5-O6 -8°; C3-N5-O6-C7 98°; N5-O6-C7-N8 -179°; O6-C7-N8-H28 -168° | 4.9

CCC(O)(O)C1CC1

- 1: C1-C2-C3-O4 -60°; C2-C3-O4-H14 -171°; C2-C3-O5-H15 -64°; C2-C3-C6-C7 -160° | 0.0
- 2: C1-C2-C3-O4 -179°; C2-C3-O4-H14 -60°; C2-C3-O5-H15 -173°; C2-C3-C6-C7 -86° | 0.4
- 3: C1-C2-C3-O4 -63°; C2-C3-O4-H14 -54°; C2-C3-O5-H15 171°; C2-C3-C6-C7 145° | 4.9

C#CCC(=O)c1nc(OC(F)(F)F)no1

- 1: C2-C3-C4-O5 0°; C3-C4-C6-N7 0°; N7-C8-O9-C10 180°; C8-O9-C10-F11 180° | 0.0
- 2: C2-C3-C4-O5 109°; C3-C4-C6-N7 -14°; N7-C8-O9-C10 -177°; C8-O9-C10-F11 60° | 0.4
- 3: C2-C3-C4-O5 0°; C3-C4-C6-N7 0°; N7-C8-O9-C10 0°; C8-O9-C10-F11 -61° | 0.9
- 4: C2-C3-C4-O5 110°; C3-C4-C6-N7 -14°; N7-C8-O9-C10 8°; C8-O9-C10-F11 177° | 1.0
- 5: C2-C3-C4-O5 114°; C3-C4-C6-N7 166°; N7-C8-O9-C10 8°; C8-O9-C10-F11 57° | 6.8

FC[C@@H]1CCC=C1S

- 1: F1-C2-C3-C4 52°; C6-C7-S8-H17 143° | 0.0
- 2: F1-C2-C3-C4 -170°; C6-C7-S8-H17 -167° | 0.2

O=C(O)C[C@@H](Cl)C1CC1

- 1: O1-C2-O3-H10 -1°; O1-C2-C4-C5 -33°; C2-C4-C5-Cl6 165°; C4-C5-C7-C8 90° | 0.0
- 2: O1-C2-O3-H10 0°; O1-C2-C4-C5 32°; C2-C4-C5-Cl6 69°; C4-C5-C7-C8 157° | 0.0
- 3: O1-C2-O3-H10 0°; O1-C2-C4-C5 119°; C2-C4-C5-Cl6 177°; C4-C5-C7-C8 91° | 1.9
- 4: O1-C2-O3-H10 -1°; O1-C2-C4-C5 -13°; C2-C4-C5-Cl6 169°; C4-C5-C7-C8 -153° | 2.7
- 5: O1-C2-O3-H10 0°; O1-C2-C4-C5 33°; C2-C4-C5-Cl6 68°; C4-C5-C7-C8 -81° | 4.4